Bond dissociation enthalpy by substituent, computed (gas phase, 298.15 K, machine-learned potential, ±2 kJ/mol):

substituent: molecule | product | bond dissociation enthalpy (kJ/mol)
- methoxy: COc1ccc(C(C)(C)C)cc1 | COc1c[c]c(C(C)(C)C)cc1 + [H] | 463.9
- dimethylamino: CN(C)c1ccc(C(C)(C)C)cc1 | CN(C)c1c[c]c(C(C)(C)C)cc1 + [H] | 464.1
- cyclopropyl: CC(C)(C)c1ccc(C2CC2)cc1 | CC(C)(C)c1[c]cc(C2CC2)cc1 + [H] | 465.1
- 4-methylphenyl: Cc1ccc(-c2ccc(C(C)(C)C)cc2)cc1 | Cc1ccc(-c2c[c]c(C(C)(C)C)cc2)cc1 + [H] | 465.3
- vinyl: C=Cc1ccc(C(C)(C)C)cc1 | C=Cc1c[c]c(C(C)(C)C)cc1 + [H] | 465.4
- fluoromethyl: CC(C)(C)c1ccc(CF)cc1 | CC(C)(C)c1[c]cc(CF)cc1 + [H] | 465.8
- cyanomethyl: CC(C)(C)c1ccc(CC#N)cc1 | CC(C)(C)c1[c]cc(CC#N)cc1 + [H] | 466.6
- phosphonooxy: CC(C)(C)c1ccc(OP(=O)(O)O)cc1 | CC(C)(C)c1[c]cc(OP(=O)(O)O)cc1 + [H] | 466.7
- fluoro: CC(C)(C)c1ccc(F)cc1 | CC(C)(C)c1[c]cc(F)cc1 + [H] | 466.7
- nitrooxy: CC(C)(C)c1ccc(O[N+](=O)[O-])cc1 | CC(C)(C)c1[c]cc(O[N+](=O)[O-])cc1 + [H] | 467.7
- sulfooxy: CC(C)(C)c1ccc(OS(=O)(=O)O)cc1 | CC(C)(C)c1[c]cc(OS(=O)(=O)O)cc1 + [H] | 468.0
- trifluoromethyl: CC(C)(C)c1ccc(C(F)(F)F)cc1 | CC(C)(C)c1[c]cc(C(F)(F)F)cc1 + [H] | 468.2
- peroxycarboxy: CC(C)(C)c1ccc(C(=O)OO)cc1 | CC(C)(C)c1[c]cc(C(=O)OO)cc1 + [H] | 468.2
- nitro: CC(C)(C)c1ccc([N+](=O)[O-])cc1 | CC(C)(C)c1[c]cc([N+](=O)[O-])cc1 + [H] | 468.8

- benzyl: COCC(N)CCc1ccccc1 | COCC([NH])CCc1ccccc1 + [H] | 418.7
- ethyl: CCCC(N)COC | CCCC([NH])COC + [H] | 419.2
- hydroxymethyl: COCC(N)CCO | COCC([NH])CCO + [H] | 420.4
- tert-butyl: COCC(N)CC(C)(C)C | COCC([NH])CC(C)(C)C + [H] | 420.4
- amino: COCC(N)CN | COCC([NH])CN + [H] | 420.4
- vinyl: C=CCC(N)COC | C=CCC([NH])COC + [H] | 420.7
- methyl: CCC(N)COC | CCC([NH])COC + [H] | 421.0
- acetamido: COCC(N)CNC(C)=O | COCC([NH])CNC(C)=O + [H] | 421.0
- cyclopropyl: COCC(N)CC1CC1 | COCC([NH])CC1CC1 + [H] | 421.6
- aminomethyl: COCC(N)CCN | COCC([NH])CCN + [H] | 422.1
- ethynyl: C#CCC(N)COC | C#CCC([NH])COC + [H] | 423.2
- acetoxy: COCC(N)COC(C)=O | COCC([NH])COC(C)=O + [H] | 424.5
- cyano: COCC(N)CC#N | COCC([NH])CC#N + [H] | 424.8
- phenyl: COCC(N)Cc1ccccc1 | COCC([NH])Cc1ccccc1 + [H] | 424.9
- bromo: COCC(N)CBr | COCC([NH])CBr + [H] | 425.4
- methylthio: COCC(N)CSC | COCC([NH])CSC + [H] | 425.8
- nitro: COCC(N)C[N+](=O)[O-] | COCC([NH])C[N+](=O)[O-] + [H] | 426.4
- formyl: COCC(N)CC=O | COCC([NH])CC=O + [H] | 426.5
- chloro: COCC(N)CCl | COCC([NH])CCl + [H] | 428.4
- carbamoyl: COCC(N)CC(N)=O | COCC([NH])CC(N)=O + [H] | 430.4

- tert-butyl: CC(=O)CCc1cccc(C(C)(C)C)c1 | CC(=O)CCc1cc[c]c(C(C)(C)C)c1 + [H] | 466.3
- dimethylamino: CC(=O)CCc1cccc(N(C)C)c1 | CC(=O)CCc1cc[c]c(N(C)C)c1 + [H] | 466.5
- vinyl: C=Cc1cccc(CCC(C)=O)c1 | C=Cc1[c]ccc(CCC(C)=O)c1 + [H] | 469.6
- aminomethyl: CC(=O)CCc1cccc(CN)c1 | CC(=O)CCc1cc[c]c(CN)c1 + [H] | 471.3
- phenyl: CC(=O)CCc1cccc(-c2ccccc2)c1 | CC(=O)CCc1cc[c]c(-c2ccccc2)c1 + [H] | 471.4
- ethyl: CCc1cccc(CCC(C)=O)c1 | CCc1[c]ccc(CCC(C)=O)c1 + [H] | 471.5
- H: CC(=O)CCc1ccccc1 | CC(=O)CCc1cc[c]cc1 + [H] | 471.9
- benzyl: CC(=O)CCc1cccc(Cc2ccccc2)c1 | CC(=O)CCc1cc[c]c(Cc2ccccc2)c1 + [H] | 472.1
- acetamido: CC(=O)CCc1cccc(NC(C)=O)c1 | CC(=O)CCc1cc[c]c(NC(C)=O)c1 + [H] | 474.5
- formyl: CC(=O)CCc1cccc(C=O)c1 | CC(=O)CCc1cc[c]c(C=O)c1 + [H] | 475.0
- mercapto: CC(=O)CCc1cccc(S)c1 | CC(=O)CCc1cc[c]c(S)c1 + [H] | 475.0
- methoxycarbonyl: COC(=O)c1cccc(CCC(C)=O)c1 | COC(=O)c1[c]ccc(CCC(C)=O)c1 + [H] | 476.3
- carboxy: CC(=O)CCc1cccc(C(=O)O)c1 | CC(=O)CCc1cc[c]c(C(=O)O)c1 + [H] | 476.9
- ethynyl: C#Cc1cccc(CCC(C)=O)c1 | C#Cc1[c]ccc(CCC(C)=O)c1 + [H] | 477.4
- bromo: CC(=O)CCc1cccc(Br)c1 | CC(=O)CCc1cc[c]c(Br)c1 + [H] | 477.8
- trifluoromethyl: CC(=O)CCc1cccc(C(F)(F)F)c1 | CC(=O)CCc1cc[c]c(C(F)(F)F)c1 + [H] | 478.1
- methylsulfonyl: CC(=O)CCc1cccc(S(C)(=O)=O)c1 | CC(=O)CCc1cc[c]c(S(C)(=O)=O)c1 + [H] | 479.3
- chloro: CC(=O)CCc1cccc(Cl)c1 | CC(=O)CCc1cc[c]c(Cl)c1 + [H] | 479.5
- cyano: CC(=O)CCc1cccc(C#N)c1 | CC(=O)CCc1cc[c]c(C#N)c1 + [H] | 479.7
- nitro: CC(=O)CCc1cccc([N+](=O)[O-])c1 | CC(=O)CCc1cc[c]c([N+](=O)[O-])c1 + [H] | 483.9